**Isomers, computed (isolated molecules, 298.15 K)**

C11H18S (±0.2 kcal/mol)

| isomer | ΔH relative to the lowest isomer listed (kcal/mol) |
| --- | --- |
| CS[C@@H]1CCC=C[C@@H]1C1CCC1 | 0.4 |
| CS[C@@H]1CCC=C[C@H]1C1CCC1 | 0.0 |

C14H26N4OS (±0.9 kcal/mol)

| isomer | ΔH relative to the lowest isomer listed (kcal/mol) |
| --- | --- |
| CCCN(C)[C@@H]1CCS[C@@H]1NOC[C@H](C)c1cc[nH]n1 | 30.5 |
| CC(C)(C)c1cn[nH]c1CS[C@@]1(CO)CCC[C@@H]1NN | 0.0 |

C6H9NO4 (±0.2 kcal/mol)

| isomer | ΔH relative to the lowest isomer listed (kcal/mol) |
| --- | --- |
| CO[C@@H](O)/C=C\C(=O)C(N)=O | 1.2 |
| CO[C@@H](O)/C=C/C(=O)C(N)=O | 0.0 |